Calculated conformers (gas phase, atoms numbered as in the SMILES, hydrogens last, ±0.4 kJ/mol):

COc1ccc(/C=C/C=C/B(O)O)cc1

| conformer | shape | ΔE (kJ/mol) |
| --- | --- | --- |
| 1 | C1-O2-C3-C4 0°; C5-C6-C7-C8 175°; C7-C8-C9-C10 179°; C9-C10-B11-O12 179°; C10-B11-O12-H25 0° | 0.00 |
| 2 | C1-O2-C3-C4 0°; C5-C6-C7-C8 10°; C7-C8-C9-C10 -179°; C9-C10-B11-O12 -178°; C10-B11-O12-H25 180° | 11.80 |
| 3 | C1-O2-C3-C4 2°; C5-C6-C7-C8 -168°; C7-C8-C9-C10 26°; C9-C10-B11-O12 -179°; C10-B11-O12-H25 179° | 24.89 |

COc1ccc(/C=C/C=C\B(O)O)cc1

| conformer | shape | ΔE (kJ/mol) |
| --- | --- | --- |
| 1 | C1-O2-C3-C4 0°; C5-C6-C7-C8 177°; C7-C8-C9-C10 180°; C9-C10-B11-O12 179°; C10-B11-O12-H25 0° | 0.00 |
| 2 | C1-O2-C3-C4 -180°; C5-C6-C7-C8 -178°; C7-C8-C9-C10 -179°; C9-C10-B11-O12 -180°; C10-B11-O12-H25 0° | 0.62 |
| 3 | C1-O2-C3-C4 1°; C5-C6-C7-C8 -4°; C7-C8-C9-C10 177°; C9-C10-B11-O12 -42°; C10-B11-O12-H25 -5° | 12.49 |